## Bonds broken and formed (computed, isolated molecules, 298.15 K, bond dissociation enthalpies in kJ/mol, ±2 kJ/mol)

Cc1ncc(CSC2CCC3CSCC32)c(CN)c1O + Cl (hydrogen chloride) → Cc1nc(Cl)c(CSC2CCC3CSCC32)c(CN)c1O + [H][H] (hydrogen)
Broken: C-H in Cc1ncc(CSC2CCC3CSCC32)c(CN)c1O 458, Cl-H in Cl (hydrogen chloride) 431
Formed: C-Cl in Cc1nc(Cl)c(CSC2CCC3CSCC32)c(CN)c1O 393, H-H in [H][H] (hydrogen) 435
ΔH = 889 - 828 = 61 kJ/mol

Cc1ncc(F)cc1N + C (methane) → CC (ethane) + Nc1cncc(F)c1
Broken: C-C in Cc1ncc(F)cc1N 419, C-H in C (methane) 438
Formed: C-C in CC (ethane) 377, C-H in Nc1cncc(F)c1 449
ΔH = 857 - 826 = 31 kJ/mol

Cc1nccc(NO)n1 + ClCl (chlorine) → Cl (hydrogen chloride) + Cc1nc(Cl)cc(NO)n1
Broken: H-C in Cc1nccc(NO)n1 447, Cl-Cl in ClCl (chlorine) 242
Formed: H-Cl in Cl (hydrogen chloride) 431, C-Cl in Cc1nc(Cl)cc(NO)n1 388
ΔH = 689 - 819 = -130 kJ/mol